**Calculated geometry (gas phase, Å, at the energy minimum)**

27
C10H16O
C 3.6472 -0.8792 -1.4024
H 4.3753 -0.4985 -2.1147
H -3.2257 0.6683 2.9285
C -1.4326 1.2416 0.9936
C -3.5316 0.3334 1.9460
H -1.3302 1.6611 1.9973
H 1.7265 -1.7894 -2.2159
H -4.4818 -0.1767 1.8656
H -1.3452 2.0559 0.2740
H 1.9423 -0.0479 -2.4888
C 0.6831 0.4563 -0.1184
H -4.1271 -0.3867 -0.5017
C -2.7756 0.5680 0.8696
C 1.8027 -0.4892 -0.3543
C -3.1713 0.1319 -0.5080
H 3.3234 1.0742 -0.4757
C 3.2613 0.0187 -0.2082
H 3.7590 -0.1381 0.7464
H 0.6757 1.3817 -0.6823
H -1.2327 -0.9253 1.9148
H 3.9601 -1.8666 -1.0663
C -0.3134 0.2675 0.7511
H -3.2474 0.9959 -1.1702
H -2.4134 -0.5275 -0.9337
H 1.6669 -1.3899 0.2430
C 2.1595 -0.8762 -1.8129
O -0.3549 -0.8631 1.5234
SMILES: C=C(C)C/C(O)=C/C1CCC1